Deprotonation enthalpies (calculated, gas phase, 298.15 K, ±0.5 kcal/mol)

N#Cc1cc(F)c(O)o1

ion formed: atom; deprotonation enthalpy (kcal/mol)
N#Cc1cc(F)c([O-])o1: O; 316.1

Sc1cc(Br)ccn1

[S-]c1cc(Br)ccn1: S; 333.5

CSC1CCCC1C#N

CSC1CCC[C-]1C#N: C; 365.5

C#CCCCCSC

[C-]#CCCCCSC: C; 375.0

C=C(C)CC(CN)OC

C=C(C)CC(C[NH-])OC: N; 391.4

COC=COC(C)=O

[CH2-]C(=O)OC=COC: C; 365.0

CCC(C)OO

CCC(C)O[O-]: O; 369.5

CC(=O)OCN=CCN

[CH2-]C(=O)OCN=CCN: C; 363.2
CC(=O)OCN=CC[NH-]: N; 384.6